**Tautomeric equilibria, computed (gas phase, 298.15 K, from a machine-learned potential, ±0.6 kcal/mol)**

tautomer A	tautomer B	ΔH (A to B) (kcal/mol)	ΔG (A to B) (kcal/mol)
C#CNC(=O)Nc1ccc(C)cc1	C#CNC(O)=Nc1ccc(C)cc1	16.7	16.6
C#CNC(=O)Nc1ccc(C)cc1	C#CN=C(O)Nc1ccc(C)cc1	9.3	9.8
CC(=O)CCC(=O)C(=O)Cc1ccncc1	C=C(O)CC=C(O)C(O)=Cc1ccncc1	25.0	26.4
CC(=O)CCC(=O)C(=O)Cc1ccncc1	CC(=O)C=CC(O)C(=O)C=C1C=CNC=C1	19.3	19.9
CC(=O)CCC(=O)C(=O)Cc1ccncc1	CC(=O)C=CC(O)C(=O)Cc1ccncc1	10.8	11.8
CC(=O)CCC(=O)C(=O)Cc1ccncc1	CC(=O)CCC(=O)C(=O)C=C1C=CNC=C1	8.9	9.2
CC(=O)CCCC(=O)O	CC(=O)CCC=C(O)O	20.7	21.6
CC(=O)CCCC(=O)O	C=C(O)CCCC(=O)O	11.6	13.3
CC(=O)CCCC(=O)O	CC(O)=CCC=C(O)O	35.0	35.7
CC(=O)CCCC(=O)O	C=C(O)CCC=C(O)O	38.6	38.6
CCCS(=O)(=O)NCNC(C)=O	CCCS(=O)(=O)NCN=C(C)O	15.1	15.4
CCCS(=O)(=O)NCNC(C)=O	C=C(O)NCNS(=O)(=O)CCC	26.5	27.5